## Reaction enthalpies from bond strengths, calculated (gas phase, 298.15 K, bond dissociation enthalpies in kJ/mol, ±2 kJ/mol)

O=C(O)c1ccc[nH]1 + Cl -> O=C(O)Cl + c1cc[nH]c1
Broken: C-C in O=C(O)c1ccc[nH]1 487.7, Cl-H in Cl 431.1
Formed: C-Cl in O=C(O)Cl 352.0, C-H in c1cc[nH]c1 501.1
ΔH = 918.8 - 853.1 = 65.7 kJ/mol